**Computed reaction energies (gas phase, 298.15 K, ±0.7 kcal/mol)**

reaction: heat of reaction (kcal/mol); ΔG (kcal/mol); log10 K
C=CC(O)=CC(=O)CCCO + C=CC=C ⇌ C=CC1(O)CC=CCC1C(=O)CCCO: -21.1; -6.3; 4.6
C=CC(O)=CC(=O)CCCO + Cl ⇌ CC(Cl)C(O)=CC(=O)CCCO: -12.3; -1.6; 1.1